Computed electron affinities of radicals (isolated molecules, 298.15 K, machine-learned potential, ±1.9 kJ/mol)

radical,anion,electron affinity (kJ/mol)
C=C[SiH2]OCB([O])O,C=C[SiH2]OCB([O-])O,302.3